Conformers (calculated, isolated molecules, atoms numbered as in the SMILES, hydrogens last, machine-learned potential, ±0.004 eV)

CC[C@@H](C)N[C@]1([Si](C)(C)CCCO)CC[C@@H](Oc2ccnnc2)O1

{"conformer": "1", "shape": "C1-C2-C3-C4 170°; C2-C3-N5-C6 127°; C3-N5-C6-Si7 -176°; N5-C6-Si7-C8 180°; C6-Si7-C10-C11 64°", "relative_energy_ev": 0.000}
{"conformer": "2", "shape": "C1-C2-C3-C4 -59°; C2-C3-N5-C6 171°; C3-N5-C6-Si7 -149°; N5-C6-Si7-C8 -154°; C6-Si7-C10-C11 -47°", "relative_energy_ev": 0.175}
{"conformer": "3", "shape": "C1-C2-C3-C4 58°; C2-C3-N5-C6 -56°; C3-N5-C6-Si7 -158°; N5-C6-Si7-C8 -179°; C6-Si7-C10-C11 96°; hydrogen bond O13-H···O24 1.96 Å", "relative_energy_ev": 0.244}
{"conformer": "4", "shape": "C1-C2-C3-C4 59°; C2-C3-N5-C6 126°; C3-N5-C6-Si7 -175°; N5-C6-Si7-C8 33°; C6-Si7-C10-C11 78°", "relative_energy_ev": 0.252}
{"conformer": "5", "shape": "C1-C2-C3-C4 171°; C2-C3-N5-C6 125°; C3-N5-C6-Si7 -173°; N5-C6-Si7-C8 -177°; C6-Si7-C10-C11 -88°", "relative_energy_ev": 0.253}

CC[C@@H](C)N[C@]1([Si](C)(C)CCCO)CC[C@H](Oc2ccnnc2)O1

{"conformer": "1", "shape": "C1-C2-C3-C4 60°; C2-C3-N5-C6 113°; C3-N5-C6-Si7 -172°; N5-C6-Si7-C8 179°; C6-Si7-C10-C11 174°", "relative_energy_ev": 0.000}
{"conformer": "2", "shape": "C1-C2-C3-C4 -59°; C2-C3-N5-C6 110°; C3-N5-C6-Si7 -63°; N5-C6-Si7-C8 -56°; C6-Si7-C10-C11 178°", "relative_energy_ev": 0.045}
{"conformer": "3", "shape": "C1-C2-C3-C4 -65°; C2-C3-N5-C6 62°; C3-N5-C6-Si7 171°; N5-C6-Si7-C8 172°; C6-Si7-C10-C11 51°", "relative_energy_ev": 0.065}
{"conformer": "4", "shape": "C1-C2-C3-C4 66°; C2-C3-N5-C6 109°; C3-N5-C6-Si7 -173°; N5-C6-Si7-C8 -56°; C6-Si7-C10-C11 -175°", "relative_energy_ev": 0.167}
{"conformer": "5", "shape": "C1-C2-C3-C4 60°; C2-C3-N5-C6 139°; C3-N5-C6-Si7 -172°; N5-C6-Si7-C8 -71°; C6-Si7-C10-C11 -177°", "relative_energy_ev": 0.180}

CC[C@@H](N)C(=O)OCC(=O)OC

{"conformer": "1", "shape": "C1-C2-C3-N4 -61°; C2-C3-N4-H19 73°; C2-C3-C5-O6 -108°; C3-C5-O7-C8 -175°; C5-O7-C8-C9 72°", "relative_energy_ev": 0.000}
{"conformer": "2", "shape": "C1-C2-C3-N4 66°; C2-C3-N4-H19 72°; C2-C3-C5-O6 -98°; C3-C5-O7-C8 -171°; C5-O7-C8-C9 73°", "relative_energy_ev": 0.009}
{"conformer": "3", "shape": "C1-C2-C3-N4 173°; C2-C3-N4-H19 68°; C2-C3-C5-O6 -84°; C3-C5-O7-C8 -179°; C5-O7-C8-C9 72°", "relative_energy_ev": 0.026}
{"conformer": "4", "shape": "C1-C2-C3-N4 172°; C2-C3-N4-H19 68°; C2-C3-C5-O6 -85°; C3-C5-O7-C8 179°; C5-O7-C8-C9 68°", "relative_energy_ev": 0.066}
{"conformer": "5", "shape": "C1-C2-C3-N4 -62°; C2-C3-N4-H19 69°; C2-C3-C5-O6 70°; C3-C5-O7-C8 -176°; C5-O7-C8-C9 74°", "relative_energy_ev": 0.080}

C1CNC[C@@H]2CC[C@@H]3NC[C@@]23SC1

{"conformer": "1", "shape": "differs in other angles", "relative_energy_ev": 0.000}
{"conformer": "2", "shape": "differs in other angles", "relative_energy_ev": 0.026}
{"conformer": "3", "shape": "differs in other angles", "relative_energy_ev": 0.029}
{"conformer": "4", "shape": "differs in other angles", "relative_energy_ev": 0.084}
{"conformer": "5", "shape": "differs in other angles", "relative_energy_ev": 0.098}